Bonds broken and formed, calculated (isolated molecules, 298.15 K, bond dissociation enthalpies in kJ/mol, machine-learned potential, ±2 kJ/mol):

ONc1ccnnc1 + chlorine (ClCl) → hydrogen chloride (Cl) + ONc1ccnnc1Cl
Broken: H-C in ONc1ccnnc1 449, Cl-Cl in chlorine (ClCl) 242
Formed: H-Cl in hydrogen chloride (Cl) 431, C-Cl in ONc1ccnnc1Cl 388
ΔH = 691 - 819 = -128 kJ/mol

C[SiH2]CS + hydrogen peroxide (OO) → C[SiH2]O + OCS
Broken: Si-C in C[SiH2]CS 344, O-O in hydrogen peroxide (OO) 210
Formed: Si-O in C[SiH2]O 532, C-O in OCS 373
ΔH = 554 - 905 = -351 kJ/mol

CCC(O)(CS(C)=O)OC + hydrogen fluoride (F) → CS(=O)CF + CCC(O)OC
Broken: C-C in CCC(O)(CS(C)=O)OC 381, F-H in hydrogen fluoride (F) 570
Formed: C-F in CS(=O)CF 451, C-H in CCC(O)OC 404
ΔH = 951 - 855 = 96 kJ/mol

NC(C(=O)O)C(F)(F)F + hydrogen ([H][H]) → water (O) + NC(C=O)C(F)(F)F
Broken: O-C in NC(C(=O)O)C(F)(F)F 457, H-H in hydrogen ([H][H]) 435
Formed: O-H in water (O) 496, C-H in NC(C=O)C(F)(F)F 380
ΔH = 892 - 876 = 16 kJ/mol